**Conformers, calculated (isolated molecules, atoms numbered as in the SMILES, hydrogens last, ±0.4 kJ/mol)**

F[C@@H](CC(F)(F)F)[C@H]1CO1:

conformer  shape                                                 ΔE (kJ/mol)
1          F1-C2-C3-C4 -70°; C2-C3-C4-F5 -57°; F1-C2-C8-C9 95°   0.0
2          F1-C2-C3-C4 -174°; C2-C3-C4-F5 54°; F1-C2-C8-C9 80°   5.2
3          F1-C2-C3-C4 -69°; C2-C3-C4-F5 64°; F1-C2-C8-C9 -17°   5.3
4          F1-C2-C3-C4 -166°; C2-C3-C4-F5 53°; F1-C2-C8-C9 -19°  5.6
5          F1-C2-C3-C4 61°; C2-C3-C4-F5 180°; F1-C2-C8-C9 99°    5.8

F[C@@H](CC(F)(F)F)c1ccc(Cl)cc1:

conformer  shape                                                  ΔE (kJ/mol)
1          F1-C2-C3-C4 -69°; C2-C3-C4-F5 -56°; F1-C2-C8-C9 -24°   0.0
2          F1-C2-C3-C4 -172°; C2-C3-C4-F5 170°; F1-C2-C8-C9 134°  0.7
3          F1-C2-C3-C4 72°; C2-C3-C4-F5 72°; F1-C2-C8-C9 -21°     6.3

F[C@@H](CC1CC1)[C@@H]1CO1:

conformer  shape                                                   ΔE (kJ/mol)
1          F1-C2-C3-C4 -175°; C2-C3-C4-C5 -86°; F1-C2-C7-C8 8°     0.0
2          F1-C2-C3-C4 -62°; C2-C3-C4-C5 -154°; F1-C2-C7-C8 10°    1.6
3          F1-C2-C3-C4 -173°; C2-C3-C4-C5 79°; F1-C2-C7-C8 148°    1.7
4          F1-C2-C3-C4 -178°; C2-C3-C4-C5 78°; F1-C2-C7-C8 9°      2.1
5          F1-C2-C3-C4 -170°; C2-C3-C4-C5 -160°; F1-C2-C7-C8 149°  2.3

F[C@@H](CC1CC1)[C@H]1CO1:

conformer  shape                                                 ΔE (kJ/mol)
1          F1-C2-C3-C4 -64°; C2-C3-C4-C5 -83°; F1-C2-C7-C8 93°   0.0
2          F1-C2-C3-C4 62°; C2-C3-C4-C5 158°; F1-C2-C7-C8 100°   0.7
3          F1-C2-C3-C4 -68°; C2-C3-C4-C5 152°; F1-C2-C7-C8 92°   3.2
4          F1-C2-C3-C4 -177°; C2-C3-C4-C5 -87°; F1-C2-C7-C8 83°  3.7
5          F1-C2-C3-C4 -63°; C2-C3-C4-C5 -84°; F1-C2-C7-C8 -21°  4.2

F[C@@H](CC1CC1)OC(F)(F)F:

conformer  shape                                                                   ΔE (kJ/mol)
1          F1-C2-C3-C4 -176°; C2-C3-C4-C5 149°; F1-C2-O7-C8 90°; C2-O7-C8-F9 -56°  0.0
2          F1-C2-C3-C4 -61°; C2-C3-C4-C5 -82°; F1-C2-O7-C8 90°; C2-O7-C8-F9 -55°   0.9
3          F1-C2-C3-C4 -172°; C2-C3-C4-C5 -85°; F1-C2-O7-C8 92°; C2-O7-C8-F9 64°   2.2
4          F1-C2-C3-C4 62°; C2-C3-C4-C5 -85°; F1-C2-O7-C8 89°; C2-O7-C8-F9 -56°    4.8

F[C@@H](CC1CC1)c1cccs1:

conformer  shape                                                  ΔE (kJ/mol)
1          F1-C2-C3-C4 -176°; C2-C3-C4-C5 149°; F1-C2-C7-C8 118°  0.0
2          F1-C2-C3-C4 -61°; C2-C3-C4-C5 -83°; F1-C2-C7-C8 114°   1.0
3          F1-C2-C3-C4 -172°; C2-C3-C4-C5 -86°; F1-C2-C7-C8 126°  1.1
4          F1-C2-C3-C4 -62°; C2-C3-C4-C5 87°; F1-C2-C7-C8 113°    4.2
5          F1-C2-C3-C4 66°; C2-C3-C4-C5 -83°; F1-C2-C7-C8 -20°    6.3